# Geometry (computed, gas phase, Å, at the energy minimum)

29
C11H13NO3S
C -0.97 0.25 -0.05
O -1.91 2.59 -2.56
C 0.90 -2.21 -0.58
C 0.41 -0.01 0.58
H -2.89 4.60 -0.87
H -1.12 4.47 -0.64
N -0.86 1.66 -0.45
C 1.38 -3.46 1.85
H 1.34 -4.10 -1.47
H 0.38 0.36 1.60
O 0.81 3.15 -1.04
H 1.67 0.41 -1.15
C 0.46 2.06 -0.64
H 0.94 -1.55 2.74
H 2.22 1.24 0.31
C -2.09 4.03 -0.42
C 1.03 -2.11 1.81
H 1.56 -3.94 2.80
H -1.14 -0.38 -0.92
H 1.76 -5.23 0.70
C 0.79 -1.47 0.60
S -2.15 2.44 -1.17
C 1.34 0.90 -0.23
H -2.25 3.92 0.65
H -1.79 0.12 0.65
H 0.72 -1.73 -1.54
C 1.49 -4.18 0.67
O -3.30 1.73 -0.70
C 1.25 -3.55 -0.55
SMILES: CS(=O)(=O)N1C[C@@H](c2ccccc2)CC1=O

27
C7H15NO3S
C -2.84 1.52 -2.57
C 2.52 -0.43 0.31
O -2.60 0.44 -1.70
H -0.90 1.27 -0.88
H -0.63 0.19 -2.25
H 3.32 0.02 -0.28
H -1.34 -2.85 1.24
H -0.60 -1.75 2.45
O 1.22 0.11 2.59
S 2.51 0.44 1.93
H 1.42 2.11 0.63
C 0.31 -1.03 0.05
N 1.24 -0.25 -0.32
H -1.73 -0.64 0.47
H -2.55 2.47 -2.11
H -3.90 1.54 -2.79
H 0.01 -3.41 2.24
C -1.24 0.35 -1.36
H -1.46 -1.73 -0.88
H -2.28 1.40 -3.50
C 2.31 2.09 1.26
C -0.41 -2.55 1.73
C -1.10 -0.82 -0.40
H 2.18 2.75 2.12
H 2.77 -1.47 0.54
O 0.57 -2.13 0.79
H 3.20 2.37 0.70
SMILES: COCC/C(=N/C[S@@](C)=O)OC

27
C7H15NO3S
S -2.38 0.02 1.75
C 0.78 -0.65 0.81
H 1.03 0.42 -3.94
O 1.95 -1.13 1.26
N 0.23 0.33 1.40
H 0.63 -2.45 -0.28
H -3.60 2.00 1.19
H 2.12 -0.87 -1.53
C -3.67 0.95 0.91
H 2.29 1.07 -2.87
H 2.68 0.57 2.18
H 0.80 2.00 -3.16
C 1.03 -0.88 -1.67
H 0.80 -1.53 -2.52
C 2.50 -0.47 2.40
H -0.73 -1.37 -0.53
O -2.44 -1.36 1.21
H -1.08 1.91 1.15
H -1.16 0.72 -0.18
H 1.82 -0.54 3.24
H -4.62 0.54 1.24
C 0.35 -1.40 -0.42
H 3.43 -0.99 2.61
C -1.00 0.85 0.90
O 0.56 0.43 -1.92
H -3.56 0.82 -0.17
C 1.21 1.00 -3.03
SMILES: COCC/C(=N\C[S@@](C)=O)OC

20
C6H12FN
H 0.18 0.59 1.94
H -1.16 2.10 -1.66
H 3.35 -0.09 0.11
H 0.41 0.13 -1.70
C -1.89 -0.49 0.32
C -1.77 1.27 -1.30
H -2.81 -0.06 0.72
H -2.00 0.61 -2.15
N -1.07 0.58 -0.24
H -2.70 1.67 -0.92
C 1.03 -0.04 1.70
C 1.21 -0.17 0.22
H -1.36 -0.99 1.12
H 2.68 -1.72 0.08
C 2.52 -0.70 -0.27
F 0.81 -1.30 2.28
H 1.93 0.36 2.16
H 2.57 -0.70 -1.35
H -2.16 -1.23 -0.44
C 0.22 0.17 -0.62
SMILES: C/C(=C/N(C)C)CF